Computed conformers (isolated molecules, atoms numbered as in the SMILES, hydrogens last, ±0.4 kJ/mol)

CC(C)(Cl)[C@@]1([N+](=O)[O-])CC[C@@H](OC(=O)[C@H]2[C@@H](CN)C[C@@H]2F)O1

conformer: shape | energy above the lowest (kJ/mol)
1: C1-C2-C5-N6 -68°; C2-C5-N6-O7 -106°; C10-C11-O12-C13 -170°; C11-O12-C13-O14 6°; O12-C13-C15-C16 107°; hydrogen bond N18-H···O14 2.17 Å | 0.00
2: C1-C2-C5-N6 58°; C2-C5-N6-O7 75°; C10-C11-O12-C13 -174°; C11-O12-C13-O14 6°; O12-C13-C15-C16 -157° | 5.25
3: C1-C2-C5-N6 165°; C2-C5-N6-O7 65°; C10-C11-O12-C13 -80°; C11-O12-C13-O14 -2°; O12-C13-C15-C16 -135° | 9.37
4: C1-C2-C5-N6 59°; C2-C5-N6-O7 -104°; C10-C11-O12-C13 -85°; C11-O12-C13-O14 4°; O12-C13-C15-C16 87° | 13.92
5: C1-C2-C5-N6 42°; C2-C5-N6-O7 74°; C10-C11-O12-C13 -160°; C11-O12-C13-O14 2°; O12-C13-C15-C16 102° | 14.94

CC(C)(Cl)[C@@]1([N+](=O)[O-])CC[C@@H](OC(=O)[C@H]2[C@@H](CN)C[C@H]2F)O1

1: C1-C2-C5-N6 58°; C2-C5-N6-O7 -105°; C10-C11-O12-C13 -81°; C11-O12-C13-O14 -3°; O12-C13-C15-C16 161° | 0.00
2: C1-C2-C5-N6 -69°; C2-C5-N6-O7 -105°; C10-C11-O12-C13 -80°; C11-O12-C13-O14 -5°; O12-C13-C15-C16 -163° | 3.59
3: C1-C2-C5-N6 44°; C2-C5-N6-O7 78°; C10-C11-O12-C13 -80°; C11-O12-C13-O14 -5°; O12-C13-C15-C16 172°; hydrogen bond N18-H···O14 2.12 Å | 3.80
4: C1-C2-C5-N6 42°; C2-C5-N6-O7 -103°; C10-C11-O12-C13 -172°; C11-O12-C13-O14 0°; O12-C13-C15-C16 159°; hydrogen bond N18-H···O14 2.12 Å | 5.34
5: C1-C2-C5-N6 57°; C2-C5-N6-O7 74°; C10-C11-O12-C13 -140°; C11-O12-C13-O14 5°; O12-C13-C15-C16 88° | 5.60

CC(C)(Cl)[C@@]1([N+](=O)[O-])CC[C@H](OC(=O)[C@@H]2[C@H](CN)C[C@H]2F)O1

1: C1-C2-C5-N6 68°; C2-C5-N6-O7 -91°; C10-C11-O12-C13 157°; C11-O12-C13-O14 -7°; O12-C13-C15-C16 -116° | 0.00
2: C1-C2-C5-N6 73°; C2-C5-N6-O7 101°; C10-C11-O12-C13 155°; C11-O12-C13-O14 0°; O12-C13-C15-C16 -105° | 5.08
3: C1-C2-C5-N6 173°; C2-C5-N6-O7 97°; C10-C11-O12-C13 67°; C11-O12-C13-O14 1°; O12-C13-C15-C16 73° | 7.54
4: C1-C2-C5-N6 -59°; C2-C5-N6-O7 -92°; C10-C11-O12-C13 91°; C11-O12-C13-O14 -5°; O12-C13-C15-C16 -92° | 9.70
5: C1-C2-C5-N6 179°; C2-C5-N6-O7 95°; C10-C11-O12-C13 121°; C11-O12-C13-O14 -12°; O12-C13-C15-C16 -82° | 13.03

C1CC[C@@H]2SCNC[C@@H]2C1

1: differs in other angles | 0.00
2: differs in other angles | 3.39
3: differs in other angles | 10.42
4: differs in other angles | 21.36
5: differs in other angles | 25.76